# Geometry (calculated, isolated molecules, Å, at the energy minimum)

## COCCC(=S)C1CCC1, C8H14OS

24
COCCC(=S)C1CCC1
H -1.537 2.289 -1.453
H -0.963 -0.429 -0.173
H 2.725 -1.284 1.212
H -2.123 0.729 -2.060
C 0.562 1.007 -0.181
C -2.912 1.351 -0.022
C -0.887 0.661 -0.177
C 2.111 -0.856 0.412
H -1.384 2.219 1.285
C 1.371 0.368 0.922
H 2.770 -0.566 -0.414
O 1.163 -1.802 -0.030
H 1.004 -3.618 -0.903
H 0.718 0.071 1.745
H -1.888 0.615 1.869
H -3.546 2.231 0.043
H -3.535 0.458 -0.003
H 2.107 1.080 1.291
H 2.427 -3.435 0.146
C -1.876 1.295 -1.166
S 1.259 1.975 -1.285
H 2.396 -2.660 -1.455
C 1.788 -2.935 -0.589
C -1.750 1.236 0.987

Rotational constants (GHz): 1.487, 0.717, 0.588

## COCCC(=S)Cl, C4H7ClOS

14
COCCC(=S)Cl
Cl -0.115 0.503 2.798
H -1.566 1.339 -0.440
S -2.820 0.133 1.747
C 0.969 -1.637 -1.088
O -0.067 -0.814 -0.602
C -1.313 0.635 1.529
C -0.759 1.265 0.284
H 1.397 -1.231 -2.010
H -0.408 2.270 0.533
H 1.766 -1.741 -0.346
H 1.230 0.432 0.404
H 0.750 0.981 -1.213
C 0.397 0.479 -0.305
H 0.539 -2.613 -1.291

Rotational constants (GHz): 2.412, 1.102, 0.924

## COCCC(=S)c1ccc(C#N)cc1, C11H11NOS

25
COCCC(=S)c1ccc(C#N)cc1
H 1.160 -0.152 3.019
C 1.071 -1.662 -0.799
H 0.808 0.259 -4.324
C -0.846 0.585 3.175
C 0.155 -0.231 1.129
C 1.436 -0.962 -2.095
C -1.039 0.037 0.449
C -2.029 0.858 2.483
S 2.850 -0.490 0.892
N -4.062 1.862 3.739
O 0.570 0.137 -2.270
C 0.237 0.054 2.497
C -3.154 1.413 3.179
H 2.477 -0.625 -2.047
H 1.917 1.265 -3.365
C 0.897 0.876 -3.426
H -3.034 0.817 0.587
H 1.335 -1.659 -2.935
C 1.321 -0.792 0.413
C -2.120 0.591 1.117
H 1.705 -2.543 -0.708
H 0.034 -1.992 -0.841
H -1.104 -0.143 -0.614
H -0.785 0.790 4.234
H 0.200 1.706 -3.489

Rotational constants (GHz): 1.039, 0.332, 0.269

## COCCC(N)=S, C4H9NOS

16
COCCC(N)=S
H -1.625 -0.731 -0.926
O 0.567 0.566 -0.836
H 0.919 2.574 -1.197
N 0.469 -1.936 0.409
H -1.087 1.648 -0.256
H 2.225 1.438 -1.597
C -0.502 0.782 0.070
H -2.322 -0.211 0.607
S -1.597 -2.516 1.931
H 1.895 1.852 0.101
H 0.936 -2.713 0.840
C -0.777 -1.641 0.800
C 1.445 1.671 -0.878
H 0.948 -1.331 -0.239
H -0.105 0.998 1.069
C -1.390 -0.448 0.103

Rotational constants (GHz): 6.084, 0.996, 0.905